**Isomers, computed (isolated molecules, 298.15 K, ±0.2 kcal/mol)**

C6H11Cl

| isomer | enthalpy above the lowest of these (kcal/mol) |
| --- | --- |
| CCC/C=C/CCl | 0.0 |
| CCC/C=C\CCl | 1.2 |

C7H7BFNO3

| isomer | enthalpy above the lowest of these (kcal/mol) |
| --- | --- |
| O/N=C\OB(O)c1ccccc1F | 0.0 |
| O/N=C/OB(O)c1ccccc1F | 5.3 |